Computed geometry (isolated molecules, Å, at the energy minimum):

CS[C@H]1S[C@H]2[C@H]1C[C@@H](OC(F)(F)F)[C@H](O)[C@@H]2C(=O)c1cnncn1, C13H14F3N3O3S2:

Rotational constants (GHz): 0.230, 0.155, 0.112

38
CS[C@H]1S[C@H]2[C@H]1C[C@@H](OC(F)(F)F)[C@H](O)[C@@H]2C(=O)c1cnncn1 C13H14F3N3O3S2
H 0.0551 1.7645 -0.6497
H -4.9270 -0.0272 0.2518
H -0.1727 -1.1704 -4.5445
C 1.9088 1.1548 1.1319
H 0.7833 -1.1754 -0.6963
H 0.4300 0.3142 -5.3352
F 2.8531 3.6172 2.0204
H -0.8602 0.5528 1.1885
H 1.6291 -1.9328 1.8217
N -4.2377 -3.1170 0.9604
N -3.0272 -0.6354 0.8044
H 2.8763 1.1987 1.6287
F 1.8895 2.4940 3.5724
O -0.3014 -2.4430 2.0654
C -0.1995 -0.2930 0.9892
H 2.7637 0.3537 -0.6612
C -0.8750 -1.5479 1.4740
C 0.7127 -0.5944 -4.8075
C -4.3183 -0.8701 0.5442
C 0.3630 0.7097 -2.4560
C 0.0987 -0.3497 -0.4999
N -4.9426 -2.0418 0.6047
O 2.0580 -1.1477 1.4637
S -1.0959 -0.3102 -1.8968
C 0.7112 0.9559 -0.9783
F 0.8497 4.1303 2.6284
H 1.0001 0.0891 2.7457
O 1.1252 2.3220 1.4889
H -2.3973 -3.8412 1.5256
C 1.6727 3.1215 2.4090
H 0.0606 1.5784 -3.0353
C -2.3363 -1.7065 1.1584
C 1.1682 -0.0726 1.6765
C -2.9501 -2.9593 1.2384
H 1.3575 -1.1935 -5.4450
S 1.6428 -0.2046 -3.3191
H 2.5426 2.1117 -0.6807
C 2.0893 1.1653 -0.3865

CS[C@H]1S[C@@H]2[C@H]1C[C@H](OC(F)(F)F)[C@H](O)[C@@H]2C(=O)c1cnncn1, C13H14F3N3O3S2:

Rotational constants (GHz): 0.245, 0.151, 0.101

38
CS[C@H]1S[C@@H]2[C@H]1C[C@H](OC(F)(F)F)[C@H](O)[C@@H]2C(=O)c1cnncn1 C13H14F3N3O3S2
F -2.5344 1.9753 -2.6833
H 1.4947 -4.5994 1.5131
H 2.4018 0.6132 0.5945
C 1.3249 0.4846 0.7043
H -0.6372 5.6648 2.5049
H -0.1116 4.9673 0.9663
H 1.3315 -0.7055 -1.0681
H 0.8484 -4.4219 -3.1896
C 1.2456 -3.2983 -0.1993
O -1.3104 -1.1807 0.9166
C -0.6371 -0.8318 -0.2698
H -1.2875 2.5570 -0.3312
C 1.3472 -4.5336 0.4456
S -0.4316 3.3221 2.7106
C 0.5896 1.8157 0.4294
N 1.0870 -5.6162 -1.5478
H -0.5708 0.6482 -1.8027
S 0.9533 0.6196 2.5078
O -2.5170 0.3688 -1.1404
C -0.8896 1.6370 0.0943
C -1.1069 0.4894 -0.8641
C 1.3738 -2.0203 0.5835
F -2.3401 -0.0641 -3.3167
O 1.8516 -2.0525 1.6948
C 0.8847 -0.7470 -0.0690
C 0.8029 2.3329 1.8754
C 0.0246 4.9352 2.0452
F -4.1985 0.6196 -2.4646
H 1.0537 5.1791 2.3005
C 0.9933 -4.4209 -2.1191
H 1.7708 2.8274 1.9727
C -2.8870 0.7172 -2.3725
H -1.4672 1.4379 0.9968
H -0.9919 -0.6177 1.6352
H 1.0785 2.4248 -0.3340
N 1.2638 -5.6739 -0.2267
N 1.0588 -3.2318 -1.5077
H -0.8616 -1.6215 -0.9847

CS[C@H]1S[C@H](Sc2ccccn2)[C@H]2CCC[C@H]2S1, C13H17NS4:

Rotational constants (GHz): 0.462, 0.205, 0.167

35
CS[C@H]1S[C@H](Sc2ccccn2)[C@H]2CCC[C@H]2S1 C13H17NS4
H 0.4721 2.6416 3.9516
C 0.6171 0.9716 2.5290
C 1.1812 1.0391 -1.3176
H -0.5056 -1.1684 1.1193
S -1.8904 -0.2155 -0.5502
C -1.9516 -1.8941 -1.0969
C -2.1159 -4.4721 -1.9444
C -1.3768 -4.0839 -0.8388
H -3.2215 -1.3785 -2.7591
H 1.5566 0.5663 2.1578
H -0.8230 -4.8128 -0.2619
C -0.2581 2.3309 0.7287
H 1.8206 2.7587 2.8369
S 1.1029 -0.5318 -0.4315
H -3.3888 -3.7463 -3.5249
C 0.7791 2.4573 2.9239
H -1.1114 2.5938 0.1034
C -0.4157 -0.2671 0.5144
C -2.7208 -2.1767 -2.2299
H 0.2908 0.3501 3.3616
H 3.9909 1.6800 -0.5809
C -0.0953 3.2556 1.9359
H -2.1457 -5.5088 -2.2438
S 1.2613 2.5006 -0.2566
C -0.4267 0.9698 1.4062
H 4.8620 0.8865 -1.9080
H 3.9235 -0.0923 -0.7632
H -1.4230 0.9998 1.8625
C 3.9678 0.8568 -1.2894
C -2.8055 -3.4910 -2.6518
H 0.3069 1.1096 -1.9673
H 0.3343 4.2211 1.6705
S 2.5870 1.0303 -2.4374
H -1.0844 3.4396 2.3591
N -1.2939 -2.8196 -0.4075

CS[C@H]1S[C@H](Sc2ccccn2)[C@@H]2CCC[C@H]2S1, C13H17NS4:

Rotational constants (GHz): 0.404, 0.219, 0.160

35
CS[C@H]1S[C@H](Sc2ccccn2)[C@@H]2CCC[C@H]2S1 C13H17NS4
C 1.8375 -0.9426 -1.7507
C 2.2989 0.2277 -3.6511
C 1.2050 1.1949 2.2983
H -0.6200 1.8459 1.3484
H -4.6392 0.9447 0.1840
N 1.8010 0.2101 -2.4079
H -3.9680 1.3403 -1.4189
H 1.9910 0.4745 2.0743
H 3.3074 -2.9699 -4.0141
C -0.0160 0.9354 1.4041
S -3.7726 -1.0192 -0.9244
C -2.2080 -0.7308 -0.0871
H 1.6149 2.1883 2.1235
H 2.2463 1.1800 -4.1620
H -5.5219 0.4928 -1.2875
H -1.0205 -0.2413 4.3822
H -1.4662 1.3170 3.6915
C 0.6907 1.0067 3.7462
C -4.5355 0.6135 -0.8452
H 0.7234 1.9355 4.3120
S -1.2369 0.4616 -1.0410
S 1.2132 -1.0200 -0.1008
C -0.7573 0.4895 3.6202
C 0.2737 0.5350 -0.0351
H 1.3092 0.2855 4.2778
H -1.6929 -1.6925 -0.1219
H 0.8835 1.2845 -0.5372
H 2.3593 -3.0335 -1.7089
C -0.8188 -0.0817 2.2076
C 2.8895 -2.0791 -3.5669
C 2.3700 -2.1204 -2.2868
H 3.2398 -0.8038 -5.2774
S -2.5187 -0.2964 1.6459
H -0.3145 -1.0534 2.1814
C 2.8530 -0.8787 -4.2724